# Isomers, computed (gas phase, 298.15 K)

## C9H18O (±0.2 kcal/mol)

isomer,relative enthalpy (kcal/mol)
C[C@H]1CCCC[C@H]1CCO,1.6
C[C@H]1CCCC[C@@H]1CCO,0.0

## C7H8O2Si (±0.5 kcal/mol)

isomer,relative enthalpy (kcal/mol)
O=C=C(C[SiH3])c1ccco1,51.4
O=C(O)c1ccc([SiH3])cc1,0.1
O=C(O)c1cccc([SiH3])c1,0.0

## C6H7NO6 (±0.2 kcal/mol)

isomer,relative enthalpy (kcal/mol)
CC(=O)O[C@H](O)/C=C\C(=O)[N+](=O)[O-],1.9
CC(=O)O[C@H](O)/C=C/C(=O)[N+](=O)[O-],0.0

## C20H26FN (±0.3 kcal/mol)

isomer,relative enthalpy (kcal/mol)
C[C@@H](c1cc[nH]c1)[C@@]1([C@H](C)c2ccccc2)CC[C@@H](F)CC1,2.5
C[C@H](c1ccccc1)[C@@]1([C@H](C)c2cc[nH]c2)CC[C@H](F)CC1,1.2
C[C@H](c1ccccc1)[C@@]1([C@H](C)c2cc[nH]c2)CC[C@@H](F)CC1,0.7
C[C@@H](c1cc[nH]c1)[C@@]1([C@H](C)c2ccccc2)CC[C@H](F)CC1,0.0